Enthalpies of homolysis, calculated (isolated molecules, 298.15 K, ±3 kJ/mol)

**CCc1nc(NCS(N)(=O)=O)cc(C(C)=O)c1N[Si](C)(C)C**

| bond | radicals formed | enthalpy of homolysis (kJ/mol) |
| --- | --- | --- |
| C-H | CCc1nc(NCS(N)(=O)=O)[c]c(C(C)=O)c1N[Si](C)(C)C + [H] | 464.8 |
| C-N | CCc1[c]c(C(C)=O)cc(NCS(N)(=O)=O)n1 + C[Si](C)(C)[NH] | 446.8 |
| N-H | CCc1nc(NCS([NH])(=O)=O)cc(C(C)=O)c1N[Si](C)(C)C + [H] | 443.1 |
| C-N | CCc1n[c]cc(C(C)=O)c1N[Si](C)(C)C + [NH]CS(N)(=O)=O | 430.1 |
| C-H | [CH2]Cc1nc(NCS(N)(=O)=O)cc(C(C)=O)c1N[Si](C)(C)C + [H] | 429.9 |
| C-H | [CH2][Si](C)(C)Nc1c(C(C)=O)cc(NCS(N)(=O)=O)nc1CC + [H] | 421.8 |
| C-H | [CH2]C(=O)c1cc(NCS(N)(=O)=O)nc(CC)c1N[Si](C)(C)C + [H] | 401.7 |
| C-C | CCc1nc(NCS(N)(=O)=O)c[c]c1N[Si](C)(C)C + C[C]=O | 394.3 |
| N-H | CCc1nc(NCS(N)(=O)=O)cc(C(C)=O)c1[N][Si](C)(C)C + [H] | 390.3 |
| C-C | [CH2]C + CC(=O)c1cc(NCS(N)(=O)=O)n[c]c1N[Si](C)(C)C | 388.5 |
| C-Si | CCc1nc(NCS(N)(=O)=O)cc(C(C)=O)c1N[Si](C)C + [CH3] | 384.6 |
| N-Si | CCc1nc(NCS(N)(=O)=O)cc(C(C)=O)c1[NH] + C[Si](C)C | 377.6 |
| C-H | CCc1nc(N[CH]S(N)(=O)=O)cc(C(C)=O)c1N[Si](C)(C)C + [H] | 376.9 |
| N-H | CCc1nc([N]CS(N)(=O)=O)cc(C(C)=O)c1N[Si](C)(C)C + [H] | 369.2 |
| C-C | CCc1nc(NCS(N)(=O)=O)cc([C]=O)c1N[Si](C)(C)C + [CH3] | 355.0 |
| C-H | C[CH]c1nc(NCS(N)(=O)=O)cc(C(C)=O)c1N[Si](C)(C)C + [H] | 351.1 |
| C-C | [CH3] + [CH2]c1nc(NCS(N)(=O)=O)cc(C(C)=O)c1N[Si](C)(C)C | 325.5 |
| C-N | CCc1nc([NH])cc(C(C)=O)c1N[Si](C)(C)C + [CH2]S(N)(=O)=O | 312.5 |
| N-S | CCc1nc(NC[S](=O)=O)cc(C(C)=O)c1N[Si](C)(C)C + [NH2] | 306.5 |
| C-S | [CH2]Nc1cc(C(C)=O)c(N[Si](C)(C)C)c(CC)n1 + N[S](=O)=O | 281.4 |

**CCc1nc(OC2c3n[nH]nc3C2C=NO)ns1**

| bond | radicals formed | enthalpy of homolysis (kJ/mol) |
| --- | --- | --- |
| N-H | CCc1nc(OC2C3=N[N]N=C3C2C=NO)ns1 + [H] | 455.5 |
| C-O | CCc1n[c]ns1 + [O]C1c2n[nH]nc2C1C=NO | 452.0 |
| C-C | [CH2]C + ON=CC1c2n[nH]nc2C1Oc1n[c]sn1 | 445.7 |
| C-H | CCc1nc(OC2c3n[nH]nc3C2[C]=NO)ns1 + [H] | 440.5 |
| C-H | [CH2]Cc1nc(OC2c3n[nH]nc3C2C=NO)ns1 + [H] | 429.1 |
| C-H | CCc1nc(O[C]2c3n[nH]nc3C2C=NO)ns1 + [H] | 398.1 |
| C-C | CCc1nc(OC2[CH]c3n[nH]nc32)ns1 + [CH]=NO | 384.8 |
| C-H | C[CH]c1nc(OC2c3n[nH]nc3C2C=NO)ns1 + [H] | 366.1 |
| C-H | CCc1nc(OC2[C](C=NO)c3n[nH]nc32)ns1 + [H] | 351.4 |
| O-H | CCc1nc(OC2c3n[nH]nc3C2C=N[O])ns1 + [H] | 350.6 |
| C-C | [CH3] + [CH2]c1nc(OC2c3n[nH]nc3C2C=NO)ns1 | 331.9 |
| C-O | CCc1nc([O])ns1 + ON=CC1[CH]c2n[nH]nc21 | 280.5 |
| N-O | CCc1nc(OC2c3n[nH]nc3C2C=[N])ns1 + [OH] | 261.1 |